Computed conformers (isolated molecules, atoms numbered as in the SMILES, hydrogens last, ±0.1 kcal/mol):

Cc1ccc([P@@](C)CC=O)c2ccccc12:

{"conformer": "1", "shape": "C4-C5-P6-C7 2°; C5-P6-C8-C9 -45°; P6-C8-C9-O10 -92°", "relative_energy_kcal_per_mol": 0.00}
{"conformer": "2", "shape": "C4-C5-P6-C7 4°; C5-P6-C8-C9 -35°; P6-C8-C9-O10 114°", "relative_energy_kcal_per_mol": 2.30}
{"conformer": "3", "shape": "C4-C5-P6-C7 -43°; C5-P6-C8-C9 -179°; P6-C8-C9-O10 103°", "relative_energy_kcal_per_mol": 2.37}
{"conformer": "4", "shape": "C4-C5-P6-C7 2°; C5-P6-C8-C9 -177°; P6-C8-C9-O10 9°", "relative_energy_kcal_per_mol": 2.52}
{"conformer": "5", "shape": "C4-C5-P6-C7 -59°; C5-P6-C8-C9 69°; P6-C8-C9-O10 -118°", "relative_energy_kcal_per_mol": 3.02}

Cc1ccc(S(=O)(=O)N[C@@H](Cl)S(=O)(=O)[C@H]2CCCS2)c(F)c1:

{"conformer": "1", "shape": "C4-C5-S6-O7 -125°; C5-S6-N9-C10 -72°; S6-N9-C10-Cl11 87°; N9-C10-S12-O13 -172°; C10-S12-C15-C16 -74°", "relative_energy_kcal_per_mol": 0.00}
{"conformer": "2", "shape": "C4-C5-S6-O7 -10°; C5-S6-N9-C10 80°; S6-N9-C10-Cl11 126°; N9-C10-S12-O13 75°; C10-S12-C15-C16 -170°", "relative_energy_kcal_per_mol": 0.13}
{"conformer": "3", "shape": "C4-C5-S6-O7 9°; C5-S6-N9-C10 -74°; S6-N9-C10-Cl11 80°; N9-C10-S12-O13 -37°; C10-S12-C15-C16 -65°", "relative_energy_kcal_per_mol": 0.47}
{"conformer": "4", "shape": "C4-C5-S6-O7 141°; C5-S6-N9-C10 -75°; S6-N9-C10-Cl11 103°; N9-C10-S12-O13 169°; C10-S12-C15-C16 160°", "relative_energy_kcal_per_mol": 2.72}
{"conformer": "5", "shape": "C4-C5-S6-O7 5°; C5-S6-N9-C10 115°; S6-N9-C10-Cl11 82°; N9-C10-S12-O13 -54°; C10-S12-C15-C16 168°", "relative_energy_kcal_per_mol": 2.77}

Cc1ccc(S(=O)(=O)N[C@@H]2CC[C@@H](C)[C@@]3(NO)OCOC[C@@H]23)cc1:

{"conformer": "1", "shape": "C4-C5-S6-O7 33°; C5-S6-N9-C10 -83°; S6-N9-C10-C11 -91°; C13-C15-N16-O17 85°; C15-N16-O17-H41 -122°; N9 on C10 equatorial; C14 on C13 equatorial; N16 on C15 equatorial; O18 on C15 axial; C21 on C22 equatorial; C13 on C15 equatorial; N16 on C15 axial; C10 on C22 axial", "relative_energy_kcal_per_mol": 0.00}
{"conformer": "2", "shape": "C4-C5-S6-O7 -162°; C5-S6-N9-C10 54°; S6-N9-C10-C11 -107°; C13-C15-N16-O17 61°; C15-N16-O17-H41 119°; N9 on C10 equatorial; C14 on C13 equatorial; N16 on C15 equatorial; O18 on C15 axial; C21 on C22 equatorial; C13 on C15 equatorial; N16 on C15 axial; C10 on C22 axial", "relative_energy_kcal_per_mol": 0.02}
{"conformer": "3", "shape": "C4-C5-S6-O7 -164°; C5-S6-N9-C10 61°; S6-N9-C10-C11 -103°; C13-C15-N16-O17 -74°; C15-N16-O17-H41 125°; hydrogen bond N16-H···O20 2.15 Å", "relative_energy_kcal_per_mol": 0.41}
{"conformer": "4", "shape": "C4-C5-S6-O7 36°; C5-S6-N9-C10 -55°; S6-N9-C10-C11 81°; C13-C15-N16-O17 -73°; C15-N16-O17-H41 125°; hydrogen bond N16-H···O20 2.15 Å", "relative_energy_kcal_per_mol": 3.32}
{"conformer": "5", "shape": "C4-C5-S6-O7 28°; C5-S6-N9-C10 -52°; S6-N9-C10-C11 -69°; C13-C15-N16-O17 -176°; C15-N16-O17-H41 132°", "relative_energy_kcal_per_mol": 4.63}

Cc1ccc(S(=O)(=O)Nc2n[nH]cc2[N+](=O)[O-])cc1CN:

{"conformer": "1", "shape": "C4-C5-S6-O7 19°; C5-S6-N9-C10 62°; S6-N9-C10-N11 11°; C13-C14-N15-O16 2°; C18-C19-C20-N21 105°; hydrogen bond N9-H···O17 2.11 Å", "relative_energy_kcal_per_mol": 0.00}
{"conformer": "2", "shape": "C4-C5-S6-O7 -156°; C5-S6-N9-C10 -62°; S6-N9-C10-N11 -14°; C13-C14-N15-O16 -2°; C18-C19-C20-N21 106°; hydrogen bond N9-H···O17 2.11 Å", "relative_energy_kcal_per_mol": 0.00}
{"conformer": "3", "shape": "C4-C5-S6-O7 -162°; C5-S6-N9-C10 58°; S6-N9-C10-N11 19°; C13-C14-N15-O16 -178°; C18-C19-C20-N21 -105°; hydrogen bond N9-H···O16 2.11 Å", "relative_energy_kcal_per_mol": 0.11}
{"conformer": "4", "shape": "C4-C5-S6-O7 -159°; C5-S6-N9-C10 65°; S6-N9-C10-N11 4°; C13-C14-N15-O16 2°; C18-C19-C20-N21 -105°; hydrogen bond N9-H···O17 2.12 Å", "relative_energy_kcal_per_mol": 0.12}
{"conformer": "5", "shape": "C4-C5-S6-O7 20°; C5-S6-N9-C10 67°; S6-N9-C10-N11 0°; C13-C14-N15-O16 2°; C18-C19-C20-N21 94°; hydrogen bond N9-H···O17 2.12 Å", "relative_energy_kcal_per_mol": 0.99}